# Deprotonation enthalpies (calculated, gas phase, 298.15 K, ±2 kJ/mol)

## CC(=O)C1CCN(C2CC2)CC1

ion formed: atom | deprotonation enthalpy (kJ/mol)
- [CH2-]C(=O)C1CCN(C2CC2)CC1: C | 1526.1
- CC(=O)[C-]1CCN(C2CC2)CC1: C | 1531.7

## CC(=O)C1CCN(CN)CC1

- CC(=O)[C-]1CCN(CN)CC1: C | 1525.6
- [CH2-]C(=O)C1CCN(CN)CC1: C | 1527.5
- CC(=O)C1CCN(C[NH-])CC1: N | 1616.3

## CC(=O)C1CCN(Cc2ccccc2)CC1

- [CH2-]C(=O)C1CCN(Cc2ccccc2)CC1: C | 1522.4
- CC(=O)[C-]1CCN(Cc2ccccc2)CC1: C | 1527.0